Conformers, calculated (isolated molecules, atoms numbered as in the SMILES, hydrogens last, machine-learned potential, ±0.4 kJ/mol):

C[C@](Br)(c1cncnc1)c1nc(NO)n[nH]1

conformer,shape,energy above the lowest (kJ/mol)
1,C1-C2-C4-C5 -115°; C1-C2-C10-N11 38°; N11-C12-N13-O14 57°; C12-N13-O14-H24 -111°,0.0
2,C1-C2-C4-C5 -115°; C1-C2-C10-N11 37°; N11-C12-N13-O14 -56°; C12-N13-O14-H24 112°,0.3
3,C1-C2-C4-C5 -116°; C1-C2-C10-N11 36°; N11-C12-N13-O14 -147°; C12-N13-O14-H24 -110°,1.0
4,C1-C2-C4-C5 -120°; C1-C2-C10-N11 39°; N11-C12-N13-O14 146°; C12-N13-O14-H24 109°,1.1
5,C1-C2-C4-C5 -155°; C1-C2-C10-N11 59°; N11-C12-N13-O14 149°; C12-N13-O14-H24 109°,3.0

C[C@](Br)(c1conn1)[C@]1(F)CC[C@@H]2CC[C@](S)(C(=O)O)[C@@H]21

conformer,shape,energy above the lowest (kJ/mol)
1,C1-C2-C4-C5 166°; C1-C2-C9-F10 -52°; C15-C16-S17-H35 -178°; C15-C16-C18-O19 -76°; C16-C18-O20-H36 4°,0.0
2,C1-C2-C4-C5 -3°; C1-C2-C9-F10 -53°; C15-C16-S17-H35 -65°; C15-C16-C18-O19 -68°; C16-C18-O20-H36 -178°,1.6
3,C1-C2-C4-C5 -98°; C1-C2-C9-F10 62°; C15-C16-S17-H35 180°; C15-C16-C18-O19 -78°; C16-C18-O20-H36 8°,2.6
4,C1-C2-C4-C5 -3°; C1-C2-C9-F10 -52°; C15-C16-S17-H35 -80°; C15-C16-C18-O19 104°; C16-C18-O20-H36 179°,3.7

C[C@](Br)(c1nccs1)N1CCCC1

conformer,shape,energy above the lowest (kJ/mol)
1,C1-C2-C4-N5 -82°; C1-C2-N9-C10 177°,0.0
2,C1-C2-C4-N5 -67°; C1-C2-N9-C10 173°,1.1
3,C1-C2-C4-N5 84°; C1-C2-N9-C10 -175°,10.6

C[C@H](Br)C(=O)c1nnc2nnn(C#N)c2n1

conformer,shape,energy above the lowest (kJ/mol)
1,C1-C2-C4-O5 7°; C2-C4-C6-N7 31°,0.0
2,C1-C2-C4-O5 5°; C2-C4-C6-N7 -148°,4.2
3,C1-C2-C4-O5 -103°; C2-C4-C6-N7 -42°,9.4
4,C1-C2-C4-O5 -100°; C2-C4-C6-N7 137°,12.8
5,C1-C2-C4-O5 82°; C2-C4-C6-N7 15°,14.2

C[C@H](Br)[C@@]1(C#N)CC[C@H](OC(F)(F)F)CC1

conformer,shape,energy above the lowest (kJ/mol)
1,C1-C2-C4-C5 -59°; C8-C9-O10-C11 135°; C9-O10-C11-F12 -63°; C2 on C4 equatorial; C5 on C4 axial; O10 on C9 equatorial,0.0
2,C1-C2-C4-C5 -60°; C8-C9-O10-C11 68°; C9-O10-C11-F12 -79°; C2 on C4 equatorial; C5 on C4 axial; O10 on C9 equatorial,3.4
3,C1-C2-C4-C5 58°; C8-C9-O10-C11 173°; C9-O10-C11-F12 -42°; C2 on C4 equatorial; C5 on C4 axial; O10 on C9 equatorial,5.5
4,C1-C2-C4-C5 58°; C8-C9-O10-C11 67°; C9-O10-C11-F12 43°; C2 on C4 equatorial; C5 on C4 axial; O10 on C9 equatorial,5.6
5,C1-C2-C4-C5 -178°; C8-C9-O10-C11 104°; C9-O10-C11-F12 -177°; C2 on C4 equatorial; C5 on C4 axial; O10 on C9 equatorial,7.5

C[C@H](Br)N(c1ccncn1)c1ccnc(C(=O)O)n1

conformer,shape,energy above the lowest (kJ/mol)
1,C1-C2-N4-C5 -136°; C2-N4-C5-C6 -149°; C2-N4-C11-C12 25°; N14-C15-C16-O17 177°; C15-C16-O18-H29 1°; hydrogen bond O18-H···N14 1.98 Å,0.0
2,C1-C2-N4-C5 -148°; C2-N4-C5-C6 -130°; C2-N4-C11-C12 -167°; N14-C15-C16-O17 175°; C15-C16-O18-H29 1°; hydrogen bond O18-H···N14 1.98 Å,4.8
3,C1-C2-N4-C5 -124°; C2-N4-C5-C6 157°; C2-N4-C11-C12 139°; N14-C15-C16-O17 180°; C15-C16-O18-H29 0°; hydrogen bond O18-H···N14 1.99 Å,7.0
4,C1-C2-N4-C5 -148°; C2-N4-C5-C6 41°; C2-N4-C11-C12 -156°; N14-C15-C16-O17 5°; C15-C16-O18-H29 1°; hydrogen bond O18-H···N19 1.98 Å,14.7
5,C1-C2-N4-C5 41°; C2-N4-C5-C6 -150°; C2-N4-C11-C12 -146°; N14-C15-C16-O17 175°; C15-C16-O18-H29 180°,16.6